Electron affinities of radicals, calculated (gas phase, 298.15 K, from a machine-learned potential, ±1.8 kJ/mol):

radical,anion,electron affinity (kJ/mol)
CC(C)(Br)CC[O],CC(C)(Br)CC[O-],221.9